Vibrations, computed (gas phase, harmonic)

O=C(/C=C(\O)S)CB(O)O, C4H7BO4S

Vibrational wavenumbers, cm⁻¹: 31, 70, 104, 144, 180, 219, 232, 292, 359, 375, 436, 443, 497, 581, 616, 661, 716, 762, 773, 821, 868, 882, 933, 984, 987, 1035, 1111, 1123, 1155, 1173, 1294, 1362, 1380, 1441, 1463, 1480, 1617, 1639, 2718, 2925, 3027, 3125, 3233, 3703, 3852
Zero-point energy: 316 kJ/mol
Entropy at 298.15 K (vibrations below 60 cm^-1 counted as 60): 426.7 J/(mol K)
Rotational constants (GHz): 3.059, 0.458, 0.416

CC(C)(C)[C@H](CCC#N)C(=O)O, C9H15NO2

Vibrational wavenumbers, cm⁻¹: 33, 56, 62, 84, 154, 184, 198, 230, 266, 285, 297, 305, 325, 343, 374, 402, 413, 445, 516, 572, 620, 654, 722, 793, 822, 865, 911, 949, 956, 962, 968, 1013, 1040, 1061, 1084, 1119, 1162, 1214, 1218, 1253, 1270, 1284, 1316, 1343, 1366, 1394, 1408, 1410, 1432, 1437, 1484, 1486, 1488, 1494, 1498, 1514, 1520, 1526, 1799, 2296, 3031, 3033, 3038, 3060, 3064, 3076, 3107, 3108, 3109, 3111, 3115, 3116, 3123, 3134, 3757
Zero-point energy: 608 kJ/mol
Entropy at 298.15 K (vibrations below 60 cm^-1 counted as 60): 479.4 J/(mol K)
Rotational constants (GHz): 1.155, 0.704, 0.594

C[C@H]1C[C@@H](C(=O)O)CO1, C6H10O3

Vibrational wavenumbers, cm⁻¹: 22, 43, 163, 236, 256, 300, 316, 425, 478, 582, 607, 622, 682, 789, 814, 850, 914, 923, 986, 1001, 1074, 1104, 1118, 1158, 1168, 1174, 1231, 1261, 1268, 1300, 1320, 1357, 1389, 1399, 1420, 1431, 1493, 1501, 1507, 1525, 1818, 2973, 3007, 3046, 3077, 3094, 3125, 3132, 3134, 3135, 3772
Zero-point energy: 422 kJ/mol
Entropy at 298.15 K (vibrations below 60 cm^-1 counted as 60): 385.1 J/(mol K)
Rotational constants (GHz): 3.308, 1.100, 0.965